Computed bonds broken and formed (isolated molecules, 298.15 K, bond dissociation enthalpies in kcal/mol, ±0.5 kcal/mol):

CS(=O)(=O)C1CC(N)CO1 + OO (hydrogen peroxide) -> NO (hydroxylamine) + CS(=O)(=O)C1CC(O)CO1
Broken: N-C in CS(=O)(=O)C1CC(N)CO1 85.6, O-O in OO (hydrogen peroxide) 50.1
Formed: N-O in NO (hydroxylamine) 63.6, C-O in CS(=O)(=O)C1CC(O)CO1 96.6
ΔH = 135.7 - 160.2 = -24.5 kcal/mol